# Calculated bond dissociation enthalpy by substituent (gas phase, 298.15 K, ±0.5 kcal/mol)

substituent,molecule,product,bond dissociation enthalpy (kcal/mol)
amino,NC(N)C(=O)OCCl,NC(N)C(=O)O[CH]Cl + [H],98.5
vinyl,C=CC(N)C(=O)OCCl,C=CC(N)C(=O)O[CH]Cl + [H],98.6
methylsulfonyl,CS(=O)(=O)C(N)C(=O)OCCl,CS(=O)(=O)C(N)C(=O)O[CH]Cl + [H],98.8
ethynyl,C#CC(N)C(=O)OCCl,C#CC(N)C(=O)O[CH]Cl + [H],98.8
hydroxymethyl,NC(CO)C(=O)OCCl,NC(CO)C(=O)O[CH]Cl + [H],98.9
acetoxy,CC(=O)OC(N)C(=O)OCCl,CC(=O)OC(N)C(=O)O[CH]Cl + [H],98.3
fluoro,NC(F)C(=O)OCCl,NC(F)C(=O)O[CH]Cl + [H],98.6
ethyl,CCC(N)C(=O)OCCl,CCC(N)C(=O)O[CH]Cl + [H],98.8

substituent,molecule,product,bond dissociation enthalpy (kcal/mol)
dimethylamino,CN(C)c1cccc(C(=O)CC#N)c1,CN(C)c1c[c]ccc1 + N#CC[C]=O,100.7
amino,N#CCC(=O)c1cccc(N)c1,N#CC[C]=O + Nc1c[c]ccc1,100.4
acetoxy,CC(=O)Oc1cccc(C(=O)CC#N)c1,CC(=O)Oc1c[c]ccc1 + N#CC[C]=O,100.3
hydroxymethyl,N#CCC(=O)c1cccc(CO)c1,N#CC[C]=O + OCc1c[c]ccc1,100.5
methoxy,COc1cccc(C(=O)CC#N)c1,COc1c[c]ccc1 + N#CC[C]=O,100.2
carbamoyl,N#CCC(=O)c1cccc(C(N)=O)c1,N#CC[C]=O + NC(=O)c1c[c]ccc1,100.7
ethynyl,C#Cc1cccc(C(=O)CC#N)c1,C#Cc1c[c]ccc1 + N#CC[C]=O,99.5
methyl,Cc1cccc(C(=O)CC#N)c1,Cc1c[c]ccc1 + N#CC[C]=O,100.1